Computed tautomers (gas phase, 298.15 K, ±0.6 kcal/mol)

tautomer A: tautomer B; ΔH (A to B) (kcal/mol); ΔG (A to B) (kcal/mol)
- CC(C)(C)c1cccc(C(=O)CBr)c1: CC(C)(C)c1cccc(C(O)=CBr)c1; 7.8; 7.8